**Computed conformers of CC(C)(C)[C@@H]1[C@@H](C=O)[C@H](CO)C[C@H]1Oc1nn[nH]n1 (gas phase, atoms numbered as in the SMILES, hydrogens last, from a machine-learned potential, ±0.1 kcal/mol)**

conformer: shape | relative energy (kcal/mol)
1: C1-C2-C5-C6 -55°; C5-C6-C7-O8 -150°; C6-C9-C10-O11 -52°; C9-C10-O11-H35 88°; C12-C13-O14-C15 -79° | 0.00
2: C1-C2-C5-C6 -173°; C5-C6-C7-O8 -133°; C6-C9-C10-O11 -63°; C9-C10-O11-H35 170°; C12-C13-O14-C15 -168° | 0.52
3: C1-C2-C5-C6 -173°; C5-C6-C7-O8 -133°; C6-C9-C10-O11 177°; C9-C10-O11-H35 68°; C12-C13-O14-C15 -77° | 1.04
4: C1-C2-C5-C6 -55°; C5-C6-C7-O8 53°; C6-C9-C10-O11 55°; C9-C10-O11-H35 65°; C12-C13-O14-C15 -79° | 1.10
5: C1-C2-C5-C6 -173°; C5-C6-C7-O8 -10°; C6-C9-C10-O11 61°; C9-C10-O11-H35 177°; C12-C13-O14-C15 -170° | 1.20